Reaction enthalpies from bond strengths (calculated, isolated molecules, 298.15 K, bond dissociation enthalpies in kcal/mol, from a machine-learned potential, ±0.6 kcal/mol)

CC(=O)CC(O)c1ccc(C(F)(F)F)cc1 + [H][H] -> CC(O)c1ccc(C(F)(F)F)cc1 + CC=O
Broken: C-C in CC(=O)CC(O)c1ccc(C(F)(F)F)cc1 87.2, H-H in [H][H] 104.1
Formed: C-H in CC(O)c1ccc(C(F)(F)F)cc1 103.1, C-H in CC=O 89.1
ΔH = 191.3 - 192.2 = -0.9 kcal/mol

COCC(=O)CC(O)S + O -> COO + CC(=O)CC(O)S
Broken: O-C in COCC(=O)CC(O)S 78.2, O-H in O 118.6
Formed: O-O in COO 44.1, C-H in CC(=O)CC(O)S 96.5
ΔH = 196.8 - 140.6 = 56.2 kcal/mol